## Vibrations (computed, isolated molecules, harmonic)

### Nc1ccc(/C=C/C=C/C=C/CCO)cc1, C14H17NO

Frequencies (harmonic, cm-1): 22, 27, 37, 63, 90, 120, 138, 175, 206, 222, 240, 271, 287, 305, 339, 360, 381, 401, 418, 422, 454, 510, 520, 584, 616, 626, 654, 729, 773, 807, 823, 829, 856, 868, 879, 893, 915, 942, 955, 969, 992, 1006, 1030, 1031, 1076, 1089, 1113, 1146, 1166, 1170, 1196, 1201, 1230, 1244, 1249, 1291, 1312, 1324, 1328, 1333, 1338, 1360, 1372, 1382, 1398, 1436, 1470, 1471, 1528, 1556, 1622, 1642, 1654, 1667, 1678, 1693, 3010, 3019, 3065, 3106, 3134, 3135, 3137, 3140, 3146, 3155, 3168, 3171, 3184, 3195, 3570, 3674, 3823
Zero-point energy: 732 kJ/mol
Entropy at 298.15 K (vibrations below 60 cm^-1 counted as 60): 539.0 J/(mol K)
Rotational constants (GHz): 2.431, 0.115, 0.112

### Nc1ccc(/C=C/C=C/C=C\CCO)cc1, C14H17NO

Frequencies (harmonic, cm-1): 21, 26, 46, 48, 84, 118, 142, 161, 209, 214, 242, 283, 288, 310, 369, 386, 396, 412, 415, 436, 503, 517, 550, 566, 613, 636, 653, 730, 766, 807, 823, 829, 857, 857, 868, 893, 906, 944, 956, 970, 991, 1004, 1022, 1030, 1063, 1089, 1093, 1145, 1146, 1175, 1198, 1203, 1220, 1242, 1253, 1280, 1311, 1319, 1328, 1331, 1347, 1358, 1361, 1381, 1425, 1447, 1472, 1491, 1519, 1556, 1620, 1634, 1653, 1665, 1676, 1682, 3007, 3046, 3100, 3107, 3135, 3136, 3140, 3156, 3161, 3167, 3170, 3171, 3184, 3195, 3568, 3672, 3800
Zero-point energy: 733 kJ/mol
Entropy at 298.15 K (vibrations below 60 cm^-1 counted as 60): 538.6 J/(mol K)
Rotational constants (GHz): 1.571, 0.135, 0.128

### Nc1ccc(/C=C/C=C\C=C/CCO)cc1, C14H17NO

Frequencies (harmonic, cm-1): 19, 22, 40, 49, 82, 121, 139, 159, 189, 204, 248, 288, 301, 331, 356, 382, 404, 413, 418, 451, 515, 536, 564, 567, 615, 652, 683, 728, 761, 808, 816, 824, 837, 856, 870, 876, 902, 948, 963, 969, 991, 998, 1011, 1023, 1030, 1088, 1091, 1111, 1146, 1166, 1198, 1205, 1228, 1240, 1262, 1284, 1298, 1315, 1333, 1347, 1347, 1360, 1381, 1401, 1426, 1466, 1485, 1491, 1519, 1556, 1610, 1628, 1654, 1665, 1675, 1677, 3006, 3047, 3101, 3108, 3135, 3147, 3151, 3168, 3169, 3172, 3182, 3184, 3191, 3195, 3569, 3673, 3799
Zero-point energy: 733 kJ/mol
Entropy at 298.15 K (vibrations below 60 cm^-1 counted as 60): 537.7 J/(mol K)
Rotational constants (GHz): 1.827, 0.135, 0.131

### C[C@@H]1CO[C@@H]([N+](=O)[O-])C1, C5H9NO3

Frequencies (harmonic, cm-1): 56, 88, 111, 237, 237, 318, 326, 425, 445, 568, 649, 705, 818, 857, 878, 924, 951, 961, 976, 1010, 1096, 1152, 1179, 1188, 1216, 1264, 1299, 1318, 1340, 1362, 1379, 1402, 1420, 1422, 1493, 1504, 1510, 1528, 1620, 3037, 3053, 3060, 3072, 3113, 3120, 3124, 3138, 3151
Zero-point energy: 389 kJ/mol
Entropy at 298.15 K (vibrations below 60 cm^-1 counted as 60): 382.3 J/(mol K)
Rotational constants (GHz): 3.149, 1.196, 1.106

### C[C@@H]1CO[C@H]([N+](=O)[O-])C1, C5H9NO3

Frequencies (harmonic, cm-1): 37, 54, 176, 233, 261, 309, 325, 410, 435, 580, 699, 715, 755, 864, 869, 930, 947, 961, 993, 1022, 1106, 1149, 1167, 1201, 1230, 1269, 1300, 1325, 1343, 1362, 1365, 1404, 1418, 1422, 1496, 1506, 1510, 1526, 1623, 3037, 3048, 3058, 3074, 3113, 3120, 3136, 3139, 3150
Zero-point energy: 390 kJ/mol
Entropy at 298.15 K (vibrations below 60 cm^-1 counted as 60): 381.7 J/(mol K)
Rotational constants (GHz): 3.202, 1.140, 1.072

### O=C(O)C[C@@H]1C(=O)NC(=O)[C@@H]1c1ccccc1, C12H11NO4

Frequencies (harmonic, cm-1): 30, 41, 45, 69, 92, 119, 139, 164, 232, 256, 283, 328, 405, 410, 453, 501, 517, 534, 595, 625, 630, 635, 646, 657, 672, 710, 721, 740, 782, 827, 861, 882, 909, 921, 947, 967, 990, 1009, 1019, 1039, 1055, 1105, 1148, 1173, 1175, 1184, 1207, 1216, 1225, 1238, 1281, 1293, 1325, 1343, 1351, 1366, 1376, 1378, 1441, 1464, 1490, 1534, 1633, 1653, 1802, 1808, 1844, 3055, 3068, 3113, 3114, 3168, 3182, 3191, 3200, 3210, 3622, 3770
Zero-point energy: 569 kJ/mol
Entropy at 298.15 K (vibrations below 60 cm^-1 counted as 60): 507.0 J/(mol K)
Rotational constants (GHz): 0.558, 0.474, 0.325